Relaxed molecules, calculated positions (bohr). Atoms in the order of the SMILES, hydrogens last

CCC[C@](O)(C#N)CC(=O)O

Double bond: C9=O10
Triple bond: C6#N7

atom x y z
C1 3.778 1.642 -4.905
C2 1.329 1.674 -3.395
C3 1.494 -0.040 -1.095
C4 -0.906 -0.076 0.503
O5 -2.899 -0.878 -1.063
C6 -1.400 2.517 1.477
N7 -1.728 4.521 2.284
C8 -0.568 -1.848 2.769
C9 -2.919 -2.070 4.353
O10 -5.036 -1.617 3.631
O11 -2.416 -2.890 6.690
H12 3.641 2.846 -6.566
H13 4.228 -0.265 -5.544
H14 5.357 2.313 -3.767
H15 0.910 3.600 -2.786
H16 -0.244 1.064 -4.574
H17 3.072 0.532 0.107
H18 1.835 -1.988 -1.690
H19 -4.373 -1.050 0.007
H20 0.996 -1.240 3.958
H21 -0.125 -3.728 2.046
H22 -4.018 -3.027 7.559

[SiH3]C1=CCC[C@H]1Cl

Double bond: C2=C3

atom x y z
Si1 1.997 3.800 1.874
C2 0.634 0.929 0.396
C3 1.969 -0.959 -0.647
C4 0.346 -3.106 -1.555
C5 -2.302 -1.930 -1.554
C6 -2.138 0.261 0.323
Cl7 -3.136 -0.708 3.456
H8 1.525 3.843 4.619
H9 0.850 6.085 0.754
H10 4.743 3.803 1.389
H11 4.010 -0.991 -0.762
H12 0.485 -4.693 -0.241
H13 0.902 -3.799 -3.411
H14 -3.809 -3.243 -1.087
H15 -2.690 -1.128 -3.414
H16 -3.381 1.828 -0.139

N/C=C/C=C\CC(=O)O

Double bonds: C2=C3, C4=C5, C7=O8

atom x y z
N1 1.537 0.342 -6.367
C2 0.690 1.676 -4.285
C3 -0.048 0.652 -2.076
C4 -1.040 2.188 -0.047
C5 -1.890 1.338 2.188
C6 -1.984 -1.421 2.902
C7 0.585 -2.333 3.711
O8 2.003 -3.592 2.452
O9 1.190 -1.520 6.052
H10 2.114 -1.435 -6.012
H11 2.736 1.277 -7.502
H12 0.536 3.695 -4.577
H13 0.150 -1.366 -1.790
H14 -1.077 4.212 -0.375
H15 -2.517 2.682 3.592
H16 -3.302 -1.700 4.454
H17 -2.571 -2.582 1.310
H18 2.887 -2.108 6.371